A relaxed molecule, computed positions (pm). Atoms in the order of the SMILES, hydrogens last

# COC(=O)c1ccc(CC(=O)O)s1

Bonds of each atom but hydrogen, with their lengths:
C1: O2 143.1, H14 108.7, H15 108.7, H16 108.4
O2: C1 143.1, C3 134.3
C3: O2 134.3, O4 120.6, C5 146.7
O4: C3 120.6
C5: C3 146.7, C6 137.0, S13 171.7
C6: C5 137.0, C7 141.3, H17 107.9
C7: C6 141.3, C8 137.1, H18 108.1
C8: C7 137.1, C9 149.0, S13 171.3
C9: C8 149.0, C10 151.2, H19 109.0, H20 109.0
C10: C9 151.2, O11 119.8, O12 134.9
O11: C10 119.8
O12: C10 134.9, H21 96.5
S13: C5 171.7, C8 171.3

Double bonds: C3=O4, C10=O11
Aromatic bonds: C5:C6, C5:S13, C6:C7, C7:C8, C8:S13

atom  x (pm)  y (pm)  z (pm)
C1    -115.2  -406.8  124.4
O2    -94.8   -270.8  84.7
C3    7.3     -252.9  -0.7
O4    77.1    -342.2  -42.0
C5    23.2    -111.8  -37.6
C6    118.5   -62.6   -122.9
C7    108.3   77.3    -139.7
C8    5.8     132.2   -67.0
C9    -32.3   276.1   -59.8
C10   20.4    346.9   63.0
O11   82.8    297.5   152.6
O12   -13.0   477.6   59.6
S13   -78.5   12.9    22.4
H14   -28.0   -443.8  177.8
H15   -132.6  -469.4  37.2
H16   -202.2  -405.6  189.0
H17   191.3   -126.4  -170.5
H18   173.6   136.0   -202.7
H19   -140.5  289.5   -61.0
H20   5.7     329.1   -147.1
H21   23.2    517.0   139.9